**Calculated acidities (gas phase, 298.15 K, from a machine-learned potential, ±2 kJ/mol)**

CN(C)C1CCC(S(C)(=O)=O)C1

ion formed: atom | deprotonation enthalpy (kJ/mol)
- [CH2-]S(=O)(=O)C1CCC(N(C)C)C1: C | 1529
- CN(C)C1CC[C-](S(C)(=O)=O)C1: C | 1546

COC(=O)C1CCC(B(O)O)C1

- COC(=O)C1CCC(B([O-])O)C1: O | 1515
- COC(=O)[C-]1CCC(B(O)O)C1: C | 1525

COC(=O)C1CCC(Br)C1

- COC(=O)[C-]1CCC(Br)C1: C | 1525

COC(=O)C1CCC(C#N)C1

- COC(=O)[C-]1CCC(C#N)C1: C | 1521
- COC(=O)C1CC[C-](C#N)C1: C | 1555

COC(=O)C1CCC(C(C)(C)C)C1

- COC(=O)[C-]1CCC(C(C)(C)C)C1: C | 1552

COC(=O)C1CCC(CC(=O)O)C1

- COC(=O)C1CCC(CC(=O)[O-])C1: O | 1429
- COC(=O)C1CCC([CH-]C(=O)O)C1: C | 1528
- COC(=O)[C-]1CCC(CC(=O)O)C1: C | 1542